Bond lengths and angles (computed, isolated molecules, atoms numbered as in the SMILES, hydrogens last)

CC(=O)Oc1ccc(C(F)(F)F)c(CN)c1:

| bond | length (Å) |
| --- | --- |
| C1-C2 | 1.497 |
| C2=O3 | 1.197 |
| C2-O4 | 1.367 |
| O4-C5 | 1.388 |
| C5:C6 | 1.383 |
| C6:C7 | 1.388 |
| C7:C8 | 1.390 |
| C8-C9 | 1.502 |
| C9-F10 | 1.344 |
| C9-F11 | 1.341 |
| C9-F12 | 1.335 |
| C8:C13 | 1.402 |
| C13-C14 | 1.515 |
| C14-N15 | 1.461 |
| C13:C16 | 1.392 |
| C16:C5 | 1.386 |

| angle | value (degrees) |
| --- | --- |
| C1-C2-O3 | 126.4 |
| C1-C2-O4 | 109.9 |
| O3-C2-O4 | 123.7 |
| C2-O4-C5 | 118.0 |
| O4-C5-C6 | 117.3 |
| O4-C5-C16 | 121.3 |
| C6-C5-C16 | 121.3 |
| C5-C6-C7 | 118.7 |
| C6-C7-C8 | 120.5 |
| C7-C8-C9 | 118.8 |
| C7-C8-C13 | 120.8 |
| C9-C8-C13 | 120.4 |
| C8-C9-F10 | 112.0 |
| C8-C9-F11 | 112.1 |

CC(=O)Oc1ccc(CO)c(OC(C)=O)c1:

| bond | length (Å) |
| --- | --- |
| C1-C2 | 1.497 |
| C2=O3 | 1.197 |
| C2-O4 | 1.366 |
| O4-C5 | 1.390 |
| C5:C6 | 1.385 |
| C6:C7 | 1.387 |
| C7:C8 | 1.395 |
| C8-C9 | 1.505 |
| C9-O10 | 1.416 |
| C8:C11 | 1.391 |
| C11-O12 | 1.398 |
| O12-C13 | 1.355 |
| C13-C14 | 1.496 |
| C13=O15 | 1.203 |
| C11:C16 | 1.385 |
| C16:C5 | 1.384 |

| angle | value (degrees) |
| --- | --- |
| C1-C2-O3 | 126.4 |
| C1-C2-O4 | 109.8 |
| O3-C2-O4 | 123.8 |
| C2-O4-C5 | 117.8 |
| O4-C5-C6 | 117.7 |
| O4-C5-C16 | 120.9 |
| C6-C5-C16 | 121.3 |
| C5-C6-C7 | 118.9 |
| C6-C7-C8 | 121.8 |
| C7-C8-C9 | 119.8 |
| C7-C8-C11 | 117.1 |
| C9-C8-C11 | 123.0 |
| C8-C9-O10 | 112.2 |
| C8-C11-O12 | 121.4 |

CC(=O)Oc1ccc(N)cc1Br:

| bond | length (Å) |
| --- | --- |
| C1-C2 | 1.496 |
| C2=O3 | 1.197 |
| C2-O4 | 1.368 |
| O4-C5 | 1.386 |
| C5:C6 | 1.385 |
| C6:C7 | 1.386 |
| C7:C8 | 1.396 |
| C8-N9 | 1.396 |
| C8:C10 | 1.395 |
| C10:C11 | 1.387 |
| C11-Br12 | 1.882 |
| C11:C5 | 1.388 |

| angle | value (degrees) |
| --- | --- |
| C1-C2-O3 | 126.7 |
| C1-C2-O4 | 110.0 |
| O3-C2-O4 | 123.3 |
| C2-O4-C5 | 115.9 |
| O4-C5-C6 | 119.7 |
| O4-C5-C11 | 121.0 |
| C6-C5-C11 | 119.2 |
| C5-C6-C7 | 120.5 |
| C6-C7-C8 | 120.4 |
| C7-C8-N9 | 120.6 |
| C7-C8-C10 | 119.0 |
| N9-C8-C10 | 120.3 |
| C8-C10-C11 | 120.0 |
| C10-C11-Br12 | 119.3 |